Geometry and vibrations (calculated, gas phase, Å, at the energy minimum)

C[C@@H]1CCCCN1[C@@H](Cl)Cc1ccnc(/C=N\O)c1, C14H20ClN3O

Frequencies (harmonic, cm-1): 12, 36, 46, 47, 71, 103, 138, 160, 166, 200, 207, 222, 244, 246, 291, 309, 333, 373, 388, 396, 424, 449, 465, 490, 504, 529, 552, 572, 608, 632, 703, 739, 752, 766, 813, 830, 842, 867, 878, 904, 916, 918, 933, 942, 957, 986, 991, 1005, 1008, 1026, 1043, 1071, 1092, 1115, 1122, 1154, 1175, 1180, 1189, 1197, 1226, 1249, 1259, 1292, 1301, 1307, 1319, 1334, 1338, 1343, 1355, 1372, 1387, 1390, 1396, 1402, 1414, 1427, 1438, 1450, 1483, 1489, 1491, 1498, 1502, 1504, 1516, 1521, 1610, 1644, 1694, 2993, 3030, 3035, 3038, 3042, 3047, 3077, 3081, 3086, 3093, 3102, 3108, 3120, 3133, 3140, 3170, 3188, 3193, 3258, 3838
Zero-point energy: 207.4 kcal/mol
Entropy at 298.15 K (vibrations below 60 cm^-1 counted as 60): 574.2 J/(mol K)
Rotational constants (GHz): 0.456, 0.254, 0.199

39
C[C@@H]1CCCCN1[C@@H](Cl)Cc1ccnc(/C=N\O)c1 C14H20ClN3O
C 0.2458 -1.4347 1.4498
C 1.8048 -0.2335 -1.2410
H -2.7469 0.7126 3.2922
H -3.1130 1.8951 -0.8300
C -1.8195 1.5744 0.8638
C -1.2850 0.4407 1.7382
Cl -0.5296 -2.9620 2.2441
N 3.6296 1.3161 -1.0160
N -0.6722 -0.5653 0.8594
H -1.9321 -0.8550 3.3586
H -3.6875 0.6628 0.2756
H -3.1805 -0.5628 2.1573
H 3.5622 -0.8142 1.5832
H -0.0373 0.5543 -4.4208
C -2.7897 1.0680 -0.1974
H -2.8240 -0.4444 -1.7474
H -2.2977 2.3192 1.5016
C 2.5652 0.8454 -1.6945
H -0.9727 2.0555 0.3693
O 0.5217 0.4771 -3.6445
C 3.2477 -0.3647 0.6504
C -1.5665 -1.1175 -0.1509
C -2.3492 -0.1052 2.6909
C 3.9511 0.7139 0.1238
H 3.0297 2.4106 -3.0998
C 1.3216 -1.9793 0.5128
H 0.7090 -0.9383 2.2991
H 0.8634 -2.5560 -0.2883
H -0.4669 0.8421 2.3409
H -2.3869 -1.6706 0.3230
H 1.9459 -2.6612 1.0874
N 1.4410 1.5120 -3.8523
H -1.0122 -1.8377 -0.7499
H 4.8139 1.1107 0.6433
C -2.1182 -0.0113 -1.0367
H -1.2985 0.4285 -1.6091
H 0.9616 -0.5795 -1.8132
C 2.3246 1.6074 -2.9308
C 2.1473 -0.8531 -0.0421

C[C@@H]1CCCCN[C@H]1C=O, C8H15NO

Frequencies (harmonic, cm-1): 77, 126, 168, 209, 220, 251, 290, 300, 339, 381, 434, 481, 526, 547, 707, 766, 785, 826, 841, 888, 917, 943, 968, 1000, 1031, 1039, 1063, 1106, 1130, 1151, 1186, 1207, 1232, 1237, 1282, 1298, 1310, 1343, 1364, 1368, 1385, 1399, 1402, 1403, 1419, 1431, 1481, 1494, 1495, 1502, 1505, 1511, 1514, 1773, 2891, 2934, 2959, 3013, 3020, 3029, 3033, 3038, 3072, 3076, 3083, 3090, 3104, 3115, 3524
Zero-point energy: 141.6 kcal/mol
Entropy at 298.15 K (vibrations below 60 cm^-1 counted as 60): 402.0 J/(mol K)
Rotational constants (GHz): 1.780, 1.163, 0.781

25
C[C@@H]1CCCCN[C@H]1C=O C8H15NO
H 1.4881 -0.4207 -0.0596
C -1.1454 0.9250 0.5265
H 0.2217 -1.4620 -2.0973
H -2.3872 -1.4967 0.3141
C 1.1383 1.9809 0.6538
H 0.7231 2.9317 0.9855
H -0.7848 -2.9419 -0.7468
H -0.0811 -0.3384 1.9419
H 0.5288 -2.3526 0.2719
C -1.4129 -1.5993 0.7971
H -1.4154 1.8222 1.0881
N -0.1388 -1.0399 -1.2509
H -0.1301 1.8985 -1.0697
C 0.1440 1.2422 -0.2371
H 1.3725 1.3889 1.5402
O 1.7260 -0.2449 -3.0321
H -1.7755 -0.1204 2.2935
H -1.5071 -2.3835 1.5520
C -0.4005 -2.0567 -0.2400
H 2.0784 2.1907 0.1435
H -1.9488 0.7472 -0.1884
C 0.7972 -0.0253 -0.8282
C 1.6808 0.3641 -1.9904
H 2.2983 1.2656 -1.8438
C -1.0697 -0.2750 1.4762

C[C@@H]1CCCCc2nnn(/C=N\CC(C)(C)c3ccccc3)c2C1, C20H28N4

Frequencies (harmonic, cm-1): 15, 33, 43, 54, 71, 74, 89, 105, 134, 169, 190, 218, 233, 244, 249, 257, 273, 281, 295, 305, 310, 325, 344, 360, 378, 399, 412, 414, 437, 483, 500, 521, 531, 536, 556, 601, 627, 662, 695, 701, 711, 725, 739, 777, 782, 818, 835, 854, 859, 882, 900, 904, 922, 930, 933, 939, 960, 978, 990, 1006, 1008, 1014, 1019, 1022, 1041, 1044, 1050, 1052, 1092, 1107, 1124, 1134, 1146, 1148, 1154, 1174, 1192, 1206, 1213, 1221, 1233, 1237, 1253, 1269, 1278, 1285, 1301, 1316, 1319, 1333, 1342, 1350, 1360, 1374, 1380, 1386, 1396, 1399, 1405, 1409, 1415, 1417, 1425, 1476, 1477, 1480, 1488, 1490, 1492, 1493, 1500, 1503, 1505, 1508, 1508, 1523, 1526, 1537, 1611, 1626, 1650, 1712, 3018, 3018, 3018, 3020, 3026, 3029, 3034, 3038, 3050, 3057, 3066, 3068, 3074, 3077, 3093, 3094, 3106, 3108, 3110, 3117, 3122, 3146, 3171, 3176, 3185, 3200, 3210, 3215
Zero-point energy: 285.0 kcal/mol
Entropy at 298.15 K (vibrations below 60 cm^-1 counted as 60): 643.6 J/(mol K)
Rotational constants (GHz): 0.348, 0.201, 0.164

52
C[C@@H]1CCCCc2nnn(/C=N\CC(C)(C)c3ccccc3)c2C1 C20H28N4
H -1.7978 2.0348 -1.7860
H -1.6238 3.6989 1.8861
C -3.0619 0.3300 -0.1216
H 0.5631 0.8874 2.7861
C -1.7725 0.0455 0.2782
H -0.2988 -3.5021 -0.9568
C -1.7540 2.8805 1.1738
H 0.9737 -1.8868 -3.0333
C -2.6119 2.5544 -1.2816
H 1.1827 -3.6254 -2.8730
C 2.3666 -3.7829 -0.5127
C 2.2800 -1.2655 -0.5820
C 3.1775 0.0862 1.2285
H -0.3149 1.2007 -0.7406
C 1.6278 -2.5589 -1.0572
H -0.9969 -2.1141 2.5273
N -1.8821 -1.1926 0.8379
H 3.4062 -3.7711 -0.8395
H 1.8981 -4.6926 -0.8910
H -1.1979 0.8338 2.9495
H -4.3583 2.0092 -0.1338
H -2.6146 2.3095 1.5339
H 2.5994 -2.5813 -2.9992
N 0.0420 -2.6256 0.8575
H -1.2070 4.0265 -0.5681
H 0.3664 2.6130 1.0221
H 3.4609 0.1730 2.2685
C -3.6397 1.5299 -0.8046
H -3.0804 3.1755 -2.0464
C 2.9681 1.0348 -0.9622
H 3.0893 1.8644 -1.6451
C -0.5085 2.0009 1.2631
C -0.8846 -2.0158 1.4544
C 2.6634 -1.1160 0.7565
C -2.0829 3.4935 -0.1877
H -0.3181 2.2889 3.4058
C 1.5959 -2.6596 -2.5821
N -3.8606 -0.7256 0.2049
N -3.1533 -1.6436 0.7927
H 2.5412 -1.9391 1.4442
H 2.3403 -3.8264 0.5723
H -0.3793 -1.7396 -1.0369
C 0.1589 -2.5793 -0.5890
C 2.4521 -0.1702 -1.4313
C -0.3518 1.4725 2.6845
H -4.2192 1.1712 -1.6564
H 2.1806 -0.2427 -2.4740
C 3.3275 1.1718 0.3720
C -0.5038 0.8311 0.2648
H -2.8480 4.2544 -0.0159
H 0.3347 0.1771 0.5057
H 3.7264 2.1073 0.7381

C[C@@H]1CCCN(C#C[C@@H]2[C@@H](B(O)O)[C@H](OC(N)=O)CC2(S)S)C1, C14H23BN2O4S2

Frequencies (harmonic, cm-1): 12, 19, 20, 41, 55, 60, 66, 72, 92, 109, 115, 154, 166, 168, 186, 202, 226, 236, 247, 262, 272, 289, 294, 307, 315, 323, 359, 370, 375, 395, 414, 465, 469, 484, 496, 521, 526, 542, 564, 576, 603, 629, 648, 676, 681, 693, 754, 790, 806, 821, 847, 865, 882, 890, 897, 911, 929, 953, 971, 991, 995, 1022, 1030, 1034, 1044, 1067, 1079, 1084, 1090, 1109, 1122, 1124, 1130, 1138, 1164, 1176, 1181, 1217, 1229, 1250, 1258, 1270, 1294, 1296, 1306, 1345, 1347, 1358, 1363, 1366, 1379, 1390, 1394, 1401, 1405, 1421, 1426, 1431, 1439, 1477, 1486, 1494, 1495, 1503, 1513, 1518, 1624, 1809, 2300, 2676, 2684, 2961, 2964, 3007, 3021, 3030, 3038, 3042, 3050, 3051, 3078, 3096, 3098, 3109, 3111, 3125, 3128, 3142, 3625, 3749, 3758, 3850
Zero-point energy: 234.3 kcal/mol
Entropy at 298.15 K (vibrations below 60 cm^-1 counted as 60): 706.9 J/(mol K)
Rotational constants (GHz): 0.379, 0.106, 0.097

46
C[C@@H]1CCCN(C#C[C@@H]2[C@@H](B(O)O)[C@H](OC(N)=O)CC2(S)S)C1 C14H23BN2O4S2
C 0.6114 -2.8228 -1.0824
C -0.8953 3.8130 0.1123
H 4.8779 -3.8830 -1.1040
O -3.6242 5.2271 0.4310
H 2.2239 2.0746 -0.8557
H 0.3796 2.0105 1.4962
C -2.0961 3.0751 0.7293
C -3.9272 4.2333 -0.1824
C 2.2642 -4.6543 -0.6637
C 1.4405 -3.9236 -1.7193
C 4.2696 -3.0943 -0.6616
H 2.8966 -5.4106 -1.1309
H 1.5418 -3.0329 1.4695
N 1.4836 -1.9220 -0.3220
S -0.5178 2.1826 -2.1265
C -1.6650 1.6121 0.9081
N -5.0223 4.1066 -0.9787
H -5.0813 3.3215 -1.5978
H -2.1382 1.0357 0.1059
H -2.4043 3.5439 1.6589
C 0.0047 2.7152 -0.4609
O -2.9670 1.4778 3.0837
H 0.0947 -2.2283 -1.8327
H -5.4852 4.9570 -1.2347
C 0.4231 0.3167 0.3057
H -0.1443 -3.2609 -0.4142
H 0.7750 -4.6211 -2.2289
C 2.2377 -2.5955 0.7396
H -0.3554 4.3272 0.9105
B -2.0434 0.9032 2.2678
H 1.5837 -5.1796 0.0128
H 2.8348 -1.8420 1.2512
O -1.4697 -0.2743 2.6441
H -1.1954 4.5534 -0.6236
C 0.9253 -0.7504 0.0258
H -0.8058 -0.5678 2.0089
H -1.8147 1.9976 -1.8407
S 1.7124 3.2914 -0.6170
C 3.1251 -3.6868 0.1523
H 4.9150 -2.4841 -0.0298
H 3.5502 -4.2375 0.9953
H -3.1230 0.9513 3.8712
H 2.0928 -3.4859 -2.4758
O -3.2381 3.0708 -0.1514
C -0.1468 1.6191 0.6181
H 3.8972 -2.4587 -1.4631

C[C@@H]1CCCN(C#C[C@@H]2[C@H](B(O)O)[C@H](OC(N)=O)CC2(S)S)C1, C14H23BN2O4S2

Frequencies (harmonic, cm-1): 11, 15, 28, 34, 57, 65, 76, 86, 98, 113, 138, 178, 181, 203, 215, 228, 236, 244, 255, 274, 290, 294, 300, 315, 324, 348, 378, 388, 411, 423, 438, 451, 457, 480, 496, 513, 524, 545, 581, 595, 599, 610, 657, 662, 671, 718, 746, 774, 794, 809, 838, 865, 868, 885, 892, 899, 904, 939, 968, 980, 991, 1003, 1009, 1024, 1042, 1061, 1077, 1096, 1119, 1122, 1128, 1133, 1146, 1162, 1174, 1176, 1200, 1221, 1233, 1246, 1256, 1258, 1288, 1313, 1318, 1328, 1337, 1341, 1345, 1360, 1378, 1389, 1395, 1406, 1408, 1410, 1416, 1428, 1440, 1485, 1489, 1491, 1492, 1504, 1505, 1507, 1632, 1809, 2291, 2687, 2704, 2996, 2999, 3010, 3026, 3032, 3032, 3038, 3044, 3072, 3073, 3086, 3087, 3095, 3101, 3111, 3117, 3128, 3604, 3726, 3747, 3841
Zero-point energy: 234.6 kcal/mol
Entropy at 298.15 K (vibrations below 60 cm^-1 counted as 60): 689.9 J/(mol K)
Rotational constants (GHz): 0.456, 0.122, 0.115

46
C[C@@H]1CCCN(C#C[C@@H]2[C@H](B(O)O)[C@H](OC(N)=O)CC2(S)S)C1 C14H23BN2O4S2
H 5.9658 -2.2034 -0.8502
O 1.3721 -1.4632 1.8713
O 3.7932 -2.0062 -1.6910
C -1.8690 3.8382 1.9709
C -2.0702 1.3535 2.2040
H 6.0155 -3.8891 -0.6018
H -1.0434 1.2668 2.5591
C 2.0370 -0.6670 -2.6192
H 1.1637 -3.1027 -0.5256
S 1.8667 1.0737 -0.5642
C -2.2352 2.5435 1.2640
H -0.8396 3.8182 2.3301
H -4.3458 2.7827 1.5649
H -4.0235 -0.8714 0.6080
S -0.2933 0.9375 -2.6674
C 0.9763 0.0196 -1.7484
H -1.5590 2.3920 0.4143
H 0.4417 -1.3469 1.6481
H 0.7904 1.4061 0.1617
H -2.7178 1.4792 3.0762
H -3.4382 1.0728 -0.8019
C -0.6862 -0.8322 -0.0507
N -2.4423 0.0828 1.5673
O 3.4886 -1.8646 1.0061
H -3.7797 3.3874 0.0155
O 3.6376 -4.2237 -1.2704
H -4.4749 0.2027 1.9345
H 0.5455 1.8386 -3.1911
N 5.6300 -3.1136 -1.1086
C -3.8233 0.0955 1.0645
C 0.3039 -1.1920 -1.0587
C 2.3824 -1.9907 -1.9117
B 2.1486 -1.7278 0.7814
C -1.5307 -0.3812 0.6931
H 2.9271 -0.0541 -2.7492
C 1.5086 -2.0703 -0.6401
H -0.2309 -1.7213 -1.8573
H -5.0940 1.2522 -0.2294
H -2.5216 4.0043 2.8303
C -4.0503 1.2414 0.0881
H 3.6710 -1.7268 1.9389
H 1.6124 -0.8588 -3.6026
H 2.1459 -2.8359 -2.5553
H -1.9760 4.6911 1.3013
C 4.2873 -3.2079 -1.3295
C -3.6665 2.5713 0.7310

C[C@@H]1CCCN(C#C[C@H]2[C@@H](B(O)O)[C@H](OC(N)=O)CC2(S)S)C1, C14H23BN2O4S2

Frequencies (harmonic, cm-1): 12, 16, 24, 39, 61, 66, 68, 83, 90, 108, 123, 164, 176, 196, 201, 223, 227, 233, 248, 269, 290, 296, 311, 319, 338, 354, 374, 381, 386, 414, 424, 440, 461, 477, 492, 502, 531, 548, 566, 595, 603, 613, 616, 660, 678, 740, 753, 786, 793, 816, 851, 867, 869, 883, 890, 899, 900, 939, 966, 982, 992, 1003, 1006, 1022, 1033, 1062, 1073, 1084, 1102, 1108, 1122, 1126, 1133, 1147, 1173, 1176, 1189, 1225, 1232, 1242, 1255, 1257, 1278, 1308, 1313, 1329, 1336, 1340, 1343, 1365, 1378, 1389, 1395, 1402, 1409, 1414, 1417, 1424, 1434, 1483, 1484, 1488, 1490, 1504, 1506, 1507, 1626, 1806, 2290, 2689, 2704, 3002, 3010, 3016, 3026, 3027, 3033, 3042, 3042, 3072, 3073, 3083, 3099, 3104, 3107, 3112, 3127, 3141, 3618, 3748, 3752, 3856
Zero-point energy: 234.4 kcal/mol
Entropy at 298.15 K (vibrations below 60 cm^-1 counted as 60): 696.8 J/(mol K)
Rotational constants (GHz): 0.400, 0.119, 0.110

46
C[C@@H]1CCCN(C#C[C@H]2[C@@H](B(O)O)[C@H](OC(N)=O)CC2(S)S)C1 C14H23BN2O4S2
C -2.1124 1.6140 -0.0639
H 3.6847 -3.5077 -1.6134
C 2.8535 -0.9363 -2.2170
O -3.8880 3.1697 3.3498
H 1.2017 -2.7609 0.0037
S -2.0115 -1.2780 1.2195
H -0.0930 1.8644 0.6396
C -2.7452 1.9442 1.2943
C -1.0334 0.2123 1.5828
H 5.4769 -1.5844 -0.0584
C 3.5086 -1.4744 -0.9490
S 0.5373 -0.1768 2.4075
C -0.7292 1.0353 0.3086
C 0.0079 0.3005 -0.7139
H -2.6957 5.6847 1.9087
C 0.6871 -0.4118 -1.4222
H -0.0122 -0.7959 3.4585
H 5.2280 -0.1565 -1.0634
O -2.5976 3.3681 1.4998
H 3.0644 -0.9428 -0.1004
C -3.2425 3.8434 2.5836
H -3.8053 1.7147 1.3240
H 0.0162 -2.7420 -2.1771
H -4.8514 0.2484 -1.4503
B -3.0335 0.7174 -1.0006
O -2.5688 0.0197 -2.0732
H -1.6055 0.0095 -2.1092
H -1.9702 2.5505 -0.6115
C 1.0980 -2.6265 -2.1349
H 3.2866 -1.4248 -3.0945
H -1.1180 -1.8301 0.3876
H 1.4764 -4.2912 -0.8244
C 3.1889 -2.9612 -0.8027
H -1.3299 1.8615 2.9179
H -3.6312 5.6617 3.3493
H -2.5947 0.6477 3.0686
C 5.0068 -1.2201 -0.9713
C -1.9517 1.1631 2.3588
N 1.4071 -1.1928 -2.2505
N -3.0237 5.1829 2.7120
O -4.3808 0.7723 -0.7985
H 3.0089 0.1371 -2.3170
H 5.4717 -1.7350 -1.8144
C 1.6861 -3.2211 -0.8623
H 1.5245 -3.1142 -3.0140
H 3.6040 -3.3381 0.1335